Geometry and vibrations, calculated (isolated molecules, Å, at the energy minimum):

NN[C@@]1(C/C(=C\c2cnn[nH]2)[C@H](O)c2ccccc2)CCCOC1, C17H23N5O2:

47
NN[C@@]1(C/C(=C\c2cnn[nH]2)[C@H](O)c2ccccc2)CCCOC1 C17H23N5O2
N -2.6515 -1.9631 -2.0752
N -1.8867 -0.8836 -1.5252
C -1.8385 -0.9235 -0.0546
C -1.0332 0.3089 0.4032
C 0.3896 0.4525 -0.0731
C 0.7427 1.2794 -1.0756
C -0.1133 2.1029 -1.9171
C 0.1622 3.2958 -2.5541
N -0.9344 3.7007 -3.2415
N -1.8788 2.8126 -3.0804
N -1.3971 1.8568 -2.2781
C 1.4725 -0.3199 0.6975
O 1.1292 -0.4786 2.0629
C 2.8190 0.3529 0.6397
C 3.8106 -0.1140 -0.2154
C 5.0421 0.5330 -0.2920
C 5.2878 1.6487 0.4969
C 4.3006 2.1139 1.3633
C 3.0721 1.4719 1.4328
C -3.2633 -0.8313 0.5275
C -3.4800 -1.8492 1.6486
C -2.2708 -1.9317 2.5582
O -1.0678 -2.2618 1.8405
C -1.2030 -2.2267 0.4268
H -3.0722 -1.6287 -2.9305
H -2.0572 -2.7480 -2.3134
H -0.9293 -0.9206 -1.8682
H -1.6002 1.1894 0.1002
H -1.0208 0.3108 1.4927
H 1.7986 1.4135 -1.2768
H 1.0694 3.8725 -2.5432
H -1.9317 1.0106 -2.0892
H 1.5865 -1.3072 0.2339
H 0.4317 -1.1485 2.1281
H 3.6221 -0.9891 -0.8251
H 5.8053 0.1615 -0.9613
H 6.2429 2.1517 0.4431
H 4.4909 2.9786 1.9836
H 2.3045 1.8265 2.1062
H -3.9817 -1.0076 -0.2696
H -3.4276 0.1779 0.9088
H -4.3469 -1.5742 2.2490
H -3.6888 -2.8343 1.2294
H -2.4004 -2.6953 3.3236
H -2.1109 -0.9719 3.0577
H -0.1951 -2.3412 0.0285
H -1.7992 -3.0728 0.0768

Frequencies (harmonic, cm-1): 25, 34, 45, 52, 68, 81, 98, 101, 143, 156, 174, 184, 206, 225, 234, 242, 279, 295, 318, 349, 368, 387, 397, 409, 418, 442, 464, 477, 509, 559, 597, 600, 624, 628, 650, 686, 693, 704, 711, 764, 771, 785, 823, 832, 846, 856, 858, 859, 885, 898, 909, 920, 925, 935, 941, 988, 990, 994, 1006, 1019, 1037, 1048, 1057, 1068, 1075, 1084, 1101, 1109, 1115, 1137, 1140, 1146, 1172, 1182, 1192, 1197, 1223, 1235, 1238, 1255, 1260, 1269, 1288, 1292, 1317, 1323, 1326, 1332, 1342, 1345, 1364, 1368, 1384, 1389, 1405, 1420, 1421, 1456, 1475, 1484, 1488, 1491, 1498, 1502, 1532, 1535, 1539, 1592, 1636, 1655, 1682, 1694, 2983, 3020, 3037, 3049, 3056, 3065, 3092, 3099, 3104, 3112, 3122, 3166, 3168, 3182, 3192, 3201, 3208, 3271, 3397, 3436, 3483, 3582, 3647
Zero-point energy: 1047 kJ/mol
Entropy at 298.15 K (vibrations below 60 cm^-1 counted as 60): 631.1 J/(mol K)
Rotational constants (GHz): 0.286, 0.189, 0.129

NNC1(CC(=O)C2CCC2)CC[C@@H]2CCCC[C@H]2CC1, C17H30N2O:

50
NNC1(CC(=O)C2CCC2)CC[C@@H]2CCCC[C@H]2CC1 C17H30N2O
N -0.4092 2.0542 2.0718
N 0.0676 0.8303 1.5006
C -0.0754 0.8381 0.0424
C 0.5620 2.1076 -0.5923
C 2.0333 2.2422 -0.2920
O 2.4193 2.4276 0.8500
C 2.9896 2.1812 -1.4455
C 3.0055 3.4336 -2.3730
C 4.5388 3.2719 -2.4640
C 4.4897 2.3985 -1.1909
C 0.6573 -0.4093 -0.4787
C -0.1524 -1.6924 -0.6469
C -1.0457 -2.1309 0.5171
C -1.1469 -3.6590 0.5038
C -2.0761 -4.2112 1.5746
C -3.4661 -3.6091 1.4311
C -3.3854 -2.0906 1.4772
C -2.4447 -1.5067 0.4205
C -2.4860 0.0160 0.5442
C -1.5644 0.8555 -0.3361
H 0.3669 2.7047 2.1558
H -0.7356 1.8396 3.0034
H 1.0551 0.7365 1.7107
H 0.0534 2.9773 -0.1742
H 0.3878 2.0913 -1.6698
H 2.7918 1.2853 -2.0372
H 2.4263 3.3886 -3.2918
H 2.7311 4.3294 -1.8163
H 5.1389 4.1776 -2.4329
H 4.8196 2.6878 -3.3388
H 4.6297 2.9845 -0.2845
H 5.1254 1.5180 -1.1511
H 1.0907 -0.1752 -1.4544
H 1.5047 -0.6057 0.1864
H 0.5648 -2.4903 -0.8586
H -0.7758 -1.6143 -1.5430
H -0.5925 -1.8157 1.4635
H -0.1457 -4.0823 0.6143
H -1.5113 -3.9732 -0.4819
H -1.6771 -3.9627 2.5629
H -2.1178 -5.3000 1.5126
H -3.8989 -3.9227 0.4761
H -4.1286 -3.9763 2.2167
H -4.3781 -1.6504 1.3565
H -3.0248 -1.7823 2.4649
H -2.8380 -1.7841 -0.5685
H -3.5131 0.3268 0.3324
H -2.2939 0.2835 1.5839
H -1.6589 0.5681 -1.3877
H -1.9073 1.8885 -0.2635

Frequencies (harmonic, cm-1): 28, 32, 42, 59, 84, 105, 126, 133, 145, 178, 201, 213, 254, 267, 288, 295, 315, 336, 339, 350, 369, 388, 414, 435, 439, 475, 508, 538, 553, 580, 590, 627, 699, 749, 775, 779, 792, 807, 829, 849, 864, 876, 885, 892, 903, 916, 939, 942, 959, 966, 976, 980, 1016, 1018, 1023, 1036, 1045, 1056, 1073, 1079, 1094, 1104, 1121, 1125, 1139, 1149, 1149, 1162, 1182, 1207, 1211, 1226, 1228, 1233, 1251, 1253, 1257, 1263, 1278, 1280, 1288, 1294, 1301, 1311, 1320, 1324, 1335, 1338, 1358, 1372, 1379, 1381, 1388, 1392, 1394, 1396, 1406, 1414, 1419, 1474, 1477, 1481, 1484, 1486, 1489, 1489, 1492, 1494, 1503, 1506, 1518, 1534, 1666, 1734, 2962, 2995, 3006, 3007, 3011, 3016, 3019, 3021, 3023, 3028, 3045, 3046, 3055, 3058, 3059, 3062, 3064, 3070, 3070, 3075, 3077, 3078, 3088, 3103, 3121, 3131, 3143, 3450, 3485, 3570
Zero-point energy: 1202 kJ/mol
Entropy at 298.15 K (vibrations below 60 cm^-1 counted as 60): 594.8 J/(mol K)
Rotational constants (GHz): 0.806, 0.154, 0.144